Computed bond dissociation enthalpies (isolated molecules, 298.15 K, some bonds left out, machine-learned potential, ±0.03 eV)

**COC(=O)C(O)=CC(=O)Cc1ccccc1**

bond	radicals formed	bond dissociation enthalpy (eV)
C-O	[CH3] + [O]C(=O)C(O)=CC(=O)Cc1ccccc1	3.857
C-O	C[O] + O=[C]C(O)=CC(=O)Cc1ccccc1	4.389
C-O	COC(=O)[C]=CC(=O)Cc1ccccc1 + [OH]	5.183
C-C	[CH]=C(O)C(=O)OC + O=[C]Cc1ccccc1	4.522
C-C	COC(=O)C(O)=C[C]=O + [CH2]c1ccccc1	3.336
C-C	[CH2]C(=O)C=C(O)C(=O)OC + [c]1ccccc1	4.179
C-H	[CH2]OC(=O)C(O)=CC(=O)Cc1ccccc1 + [H]	4.344
O-H	COC(=O)C([O])=CC(=O)Cc1ccccc1 + [H]	4.164
C-H	COC(=O)C(O)=[C]C(=O)Cc1ccccc1 + [H]	5.033
C-H	COC(=O)C(O)=CC(=O)[CH]c1ccccc1 + [H]	3.579
C-H	COC(=O)C(O)=CC(=O)Cc1[c]cccc1 + [H]	4.890
C-H	COC(=O)C(O)=CC(=O)Cc1c[c]ccc1 + [H]	4.890
C-H	COC(=O)C(O)=CC(=O)Cc1cc[c]cc1 + [H]	4.901

**COC(=O)C(O)=CC(C)=O**

bond	radicals formed	bond dissociation enthalpy (eV)
C-O	[CH3] + CC(=O)C=C(O)C([O])=O	3.862
C-O	C[O] + CC(=O)C=C(O)[C]=O	4.395
C-O	COC(=O)[C]=CC(C)=O + [OH]	5.144
C-C	[CH]=C(O)C(=O)OC + C[C]=O	4.491
C-C	COC(=O)C(O)=C[C]=O + [CH3]	3.900
C-H	[CH2]OC(=O)C(O)=CC(C)=O + [H]	4.310
O-H	COC(=O)C([O])=CC(C)=O + [H]	4.172
C-H	COC(=O)C(O)=[C]C(C)=O + [H]	5.087
C-H	[CH2]C(=O)C=C(O)C(=O)OC + [H]	4.158

**COC(=O)CC(=O)C=C(O)CC(C)=O**

bond	radicals formed	bond dissociation enthalpy (eV)
C-O	[CH3] + CC(=O)CC(O)=CC(=O)CC([O])=O	3.833
C-O	C[O] + CC(=O)CC(O)=CC(=O)C[C]=O	4.334
C-C	CO[C]=O + [CH2]C(=O)C=C(O)CC(C)=O	3.687
C-C	[CH2]C(=O)OC + CC(=O)CC(O)=C[C]=O	3.586
C-C	COC(=O)C[C]=O + [CH]=C(O)CC(C)=O	4.742
C-O	COC(=O)CC(=O)C=[C]CC(C)=O + [OH]	5.154
C-C	[CH2]C(O)=CC(=O)CC(=O)OC + C[C]=O	3.072
C-C	COC(=O)CC(=O)C=C(O)C[C]=O + [CH3]	3.682
C-H	[CH2]OC(=O)CC(=O)C=C(O)CC(C)=O + [H]	4.316
C-H	COC(=O)[CH]C(=O)C=C(O)CC(C)=O + [H]	3.970
C-H	COC(=O)CC(=O)[C]=C(O)CC(C)=O + [H]	5.075
O-H	COC(=O)CC(=O)C=C([O])CC(C)=O + [H]	4.034
C-H	COC(=O)CC(=O)C=C(O)[CH]C(C)=O + [H]	3.625
C-H	[CH2]C(=O)CC(O)=CC(=O)CC(=O)OC + [H]	4.169

**COC(=O)CC(=O)C=C(O)OC(C)=O**

bond	radicals formed	bond dissociation enthalpy (eV)
C-O	[CH3] + CC(=O)OC(O)=CC(=O)CC([O])=O	3.846
C-O	C[O] + CC(=O)OC(O)=CC(=O)C[C]=O	4.342
C-C	CO[C]=O + [CH2]C(=O)C=C(O)OC(C)=O	3.688
C-C	[CH2]C(=O)OC + CC(=O)OC(O)=C[C]=O	3.634
C-C	COC(=O)C[C]=O + [CH]=C(O)OC(C)=O	4.834
C-O	COC(=O)CC(=O)C=[C]OC(C)=O + [OH]	5.239
C-O	COC(=O)CC(=O)C=C([O])O + C[C]=O	2.965
C-C	COC(=O)CC(=O)C=C(O)O[C]=O + [CH3]	4.050
C-H	[CH2]OC(=O)CC(=O)C=C(O)OC(C)=O + [H]	4.373
C-H	COC(=O)[CH]C(=O)C=C(O)OC(C)=O + [H]	3.984
C-H	COC(=O)CC(=O)[C]=C(O)OC(C)=O + [H]	5.048
O-H	COC(=O)CC(=O)C=C([O])OC(C)=O + [H]	3.796
C-H	[CH2]C(=O)OC(O)=CC(=O)CC(=O)OC + [H]	4.260